## Bonds broken and formed (computed, isolated molecules, 298.15 K, bond dissociation enthalpies in kcal/mol, ±0.6 kcal/mol)

CC(C)(C)COC(=O)CC(F)(F)F + F → FCC(F)(F)F + CC(C)(C)COC=O
Broken: C-C in CC(C)(C)COC(=O)CC(F)(F)F 92.3, F-H in F 136.3
Formed: C-F in FCC(F)(F)F 110.3, C-H in CC(C)(C)COC=O 98.8
ΔH = 228.6 - 209.1 = 19.5 kcal/mol

CC(=O)C1CCN(C(F)(F)F)C(=O)C1 + Cl → CC(=O)C1CC(=O)N(C(F)(F)F)CC1Cl + [H][H]
Broken: C-H in CC(=O)C1CCN(C(F)(F)F)C(=O)C1 99.8, Cl-H in Cl 103.0
Formed: C-Cl in CC(=O)C1CC(=O)N(C(F)(F)F)CC1Cl 83.1, H-H in [H][H] 104.1
ΔH = 202.8 - 187.2 = 15.6 kcal/mol

CC#CCCC#N + C → CC#CCCC + C#N
Broken: C-C in CC#CCCC#N 121.3, C-H in C 104.7
Formed: C-C in CC#CCCC 90.5, C-H in C#N 126.3
ΔH = 226.0 - 216.8 = 9.2 kcal/mol